Computed isomers (isolated molecules, 298.15 K):

**C13H23NO2 (±1.1 kJ/mol)**

isomer	relative enthalpy (kJ/mol)
CC(C)[C@@H]1CC[C@@H]2CCC[C@H]([N+](=O)[O-])[C@H]2C1	0.0
CC(C)[C@@H]1CC[C@@H]2CCC[C@@H]([N+](=O)[O-])[C@@H]2C1	12.2
CC(C)[C@@H]1CC[C@@H]2CCC[C@@H]([N+](=O)[O-])[C@H]2C1	31.9
CC(C)[C@@H]1CC[C@@H]2CCC[C@H]([N+](=O)[O-])[C@@H]2C1	31.9

**C13H24N2O3S2 (±4 kJ/mol)**

isomer	relative enthalpy (kJ/mol)
CN[C@@H]1CSS[C@H]1[C@@H](CO)NC(=O)[C@@H]1CCCCOC1	0.0
CS(=O)(=O)[C@@]12CCC[C@@]13NCS[C@H](CCO)[C@@H]3CCN2	17.8
CN1CCCSC[C@@H]1S(=O)(=O)[C@H]1C[C@@H]2OCNC[C@@]21C	143.1
CC(C)[C@@H]1S[C@@H](O[C@@H]2CCCN(C)C2)C[C@@H]([N+](=O)[O-])S1	256.4